Bond dissociation enthalpy by substituent (computed, gas phase, 298.15 K, ±0.02 eV)

substituent: molecule; product; bond dissociation enthalpy (eV)
methylsulfonyl: CS(=O)(=O)C(N)(O)CF; CS(=O)(=O)[C](O)CF + [NH2]; 3.671
mercapto: NC(O)(S)CF; [NH2] + O[C](S)CF; 3.748
2-oxopropyl: CC(=O)CC(N)(O)CF; CC(=O)C[C](O)CF + [NH2]; 3.749
aminomethyl: NCC(N)(O)CF; NC[C](O)CF + [NH2]; 3.760
H: NC(O)CF; [NH2] + O[CH]CF; 3.855